Deprotonation enthalpies, computed (gas phase, 298.15 K, from a machine-learned potential, ±0.5 kcal/mol)

**CC(=O)OCCC(C)C(=O)O**

ion formed                atom  deprotonation enthalpy (kcal/mol)
CC(=O)OCCC(C)C(=O)[O-]    O     340.5
CC(=O)OCC[C-](C)C(=O)O    C     364.9
[CH2-]C(=O)OCCC(C)C(=O)O  C     367.7

**CC(=O)OCCC(C)C(N)=O**

ion formed                atom  deprotonation enthalpy (kcal/mol)
CC(=O)OCCC(C)C([NH-])=O   N     356.8
[CH2-]C(=O)OCCC(C)C(N)=O  C     359.9
CC(=O)OCC[C-](C)C(N)=O    C     371.3

**CC(=O)OCCC(C)C=O**

ion formed             atom  deprotonation enthalpy (kcal/mol)
CC(=O)OCC[C-](C)C=O    C     356.3
[CH2-]C(=O)OCCC(C)C=O  C     364.6

**CC(=O)OCCC(C)CN**

ion formed            atom  deprotonation enthalpy (kcal/mol)
[CH2-]C(=O)OCCC(C)CN  C     367.4
CC(=O)OCCC(C)C[NH-]   N     390.5